## Computed electron affinities of radicals (gas phase, 298.15 K, from a machine-learned potential, ±0.5 kcal/mol)

radical	anion	electron affinity (kcal/mol)
[NH]C=CC=CC1CO1	[NH-]C=CC=CC1CO1	40.0
[NH]C(=O)C1CCCc2nnoc2OC1	[NH-]C(=O)C1CCCc2nnoc2OC1	82.4
CC(C)OC(=O)[CH]O	CC(C)OC(=O)[CH-]O	28.0
CC(C)OC(=O)C[O]	CC(C)OC(=O)C[O-]	54.3